# Calculated dissociation curves of CC(=O)OC[SiH3] and acetone (CC(C)=O), Si···O (isolated molecules, molecules kept rigid in the shapes that they have in contact, zero with the same shapes far apart, machine-learned potential, ±0.4 kJ/mol)

| distance (Å) | interaction energy (kJ/mol) |
| --- | --- |
| 2.78 | -18.0 |
| 2.98 | -27.7 |
| 3.18 | -29.9 |
| 3.38 | -28.5 |
| 3.58 | -25.5 |
| 3.88 | -20.4 |
| 4.18 | -15.7 |
| 4.68 | -9.9 |
| 5.18 | -6.2 |
| 6.18 | -2.6 |
| 7.18 | -1.2 |
| 9.18 | -0.3 |